Computed effects of one substituent (gas phase, 298.15 K, ±0.6 kcal/mol)

Bond dissociation enthalpy

substituent	molecule	product	bond dissociation enthalpy (kcal/mol)
acetyl	CC(=O)CNc1cccc(CO)c1	CC(=O)CNc1cc[c]c(CO)c1 + [H]	113.4
phenyl	OCc1cccc(NCc2ccccc2)c1	OCc1[c]ccc(NCc2ccccc2)c1 + [H]	113.6
dimethylamino	CN(C)CNc1cccc(CO)c1	CN(C)CNc1cc[c]c(CO)c1 + [H]	113.6
cyano	N#CCNc1cccc(CO)c1	N#CCNc1cc[c]c(CO)c1 + [H]	113.6
methylthio	CSCNc1cccc(CO)c1	CSCNc1cc[c]c(CO)c1 + [H]	113.7
bromo	OCc1cccc(NCBr)c1	OCc1[c]ccc(NCBr)c1 + [H]	113.7
nitro	O=[N+]([O-])CNc1cccc(CO)c1	O=[N+]([O-])CNc1cc[c]c(CO)c1 + [H]	113.7
cyclopropyl	OCc1cccc(NCC2CC2)c1	OCc1[c]ccc(NCC2CC2)c1 + [H]	113.7
carbamoyl	NC(=O)CNc1cccc(CO)c1	NC(=O)CNc1cc[c]c(CO)c1 + [H]	113.7
tert-butyl	CC(C)(C)CNc1cccc(CO)c1	CC(C)(C)CNc1cc[c]c(CO)c1 + [H]	113.7
aminomethyl	NCCNc1cccc(CO)c1	NCCNc1cc[c]c(CO)c1 + [H]	113.7
chloro	OCc1cccc(NCCl)c1	OCc1[c]ccc(NCCl)c1 + [H]	113.8
ethyl	CCCNc1cccc(CO)c1	CCCNc1cc[c]c(CO)c1 + [H]	113.8
H	CNc1cccc(CO)c1	CNc1cc[c]c(CO)c1 + [H]	113.8
acetamido	CC(=O)NCNc1cccc(CO)c1	CC(=O)NCNc1cc[c]c(CO)c1 + [H]	113.8
formyl	O=CCNc1cccc(CO)c1	O=CCNc1cc[c]c(CO)c1 + [H]	113.8
methylsulfonyl	CS(=O)(=O)CNc1cccc(CO)c1	CS(=O)(=O)CNc1cc[c]c(CO)c1 + [H]	113.9
benzyl	OCc1cccc(NCCc2ccccc2)c1	OCc1[c]ccc(NCCc2ccccc2)c1 + [H]	113.9
vinyl	C=CCNc1cccc(CO)c1	C=CCNc1cc[c]c(CO)c1 + [H]	114.2
amino	NCNc1cccc(CO)c1	NCNc1cc[c]c(CO)c1 + [H]	114.5

Deprotonation enthalpy

substituent	molecule	product	deprotonation enthalpy (kcal/mol)
methylsulfonyl	CS(=O)(=O)COC(=O)C(O)O	CS(=O)(=O)COC(=O)[C-](O)O	356.9
bromo	O=C(OCBr)C(O)O	O=C(OCBr)[C-](O)O	360.9
chloro	O=C(OCCl)C(O)O	O=C(OCCl)[C-](O)O	362.5
cyano	N#CCOC(=O)C(O)O	N#CCOC(=O)[C-](O)O	362.6
hydroxymethyl	O=C(OCCO)C(O)O	O=C(OCCO)[C-](O)O	364.0
hydroxy	O=C(OCO)C(O)O	O=C(OCO)[C-](O)O	364.9
formyl	O=CCOC(=O)C(O)O	O=CCOC(=O)[C-](O)O	365.5
trifluoromethyl	O=C(OCC(F)(F)F)C(O)O	O=C(OCC(F)(F)F)[C-](O)O	365.6
fluoro	O=C(OCF)C(O)O	O=C(OCF)[C-](O)O	366.1
methylthio	CSCOC(=O)C(O)O	CSCOC(=O)[C-](O)O	367.1
mercapto	O=C(OCS)C(O)O	O=C(OCS)[C-](O)O	367.7
methoxycarbonyl	COC(=O)COC(=O)C(O)O	COC(=O)COC(=O)[C-](O)O	370.3
benzyl	O=C(OCCc1ccccc1)C(O)O	O=C(OCCc1ccccc1)[C-](O)O	370.4
methoxy	COCOC(=O)C(O)O	COCOC(=O)[C-](O)O	370.9
phenyl	O=C(OCc1ccccc1)C(O)O	O=C(OCc1ccccc1)[C-](O)O	371.1
dimethylamino	CN(C)COC(=O)C(O)O	CN(C)COC(=O)[C-](O)O	372.8
cyclopropyl	O=C(OCC1CC1)C(O)O	O=C(OCC1CC1)[C-](O)O	374.7
methyl	CCOC(=O)C(O)O	CCOC(=O)[C-](O)O	375.9
ethyl	CCCOC(=O)C(O)O	CCCOC(=O)[C-](O)O	376.1
H	COC(=O)C(O)O	COC(=O)[C-](O)O	377.5

Loss of carbon dioxide

substituent	molecule	product	reaction enthalpy (kcal/mol)
ethynyl	C#CC(CC1CC1)C(=O)O	C#CCCC1CC1 + O=C=O	-8.8
4-nitrophenyl	O=C(O)C(CC1CC1)c1ccc([N+](=O)[O-])cc1	O=[N+]([O-])c1ccc(CCC2CC2)cc1 + O=C=O	-7.1
H	O=C(O)CCC1CC1	CCC1CC1 + O=C=O	-6.2
4-methylphenyl	Cc1ccc(C(CC2CC2)C(=O)O)cc1	Cc1ccc(CCC2CC2)cc1 + O=C=O	-6.1
methyl	CC(CC1CC1)C(=O)O	CCCC1CC1 + O=C=O	-5.2
hydroxymethyl	O=C(O)C(CO)CC1CC1	OCCCC1CC1 + O=C=O	-4.3